**Geometry and vibrations of CC(C)C(=N)Cc1cccs1, C9H13NS (computed, isolated molecules, Å, at the energy minimum)**

Frequencies (harmonic, cm-1): 28, 38, 62, 95, 190, 216, 234, 262, 286, 304, 334, 477, 501, 527, 560, 577, 630, 709, 722, 764, 793, 853, 870, 876, 909, 916, 935, 978, 980, 1011, 1061, 1098, 1138, 1161, 1162, 1206, 1224, 1290, 1309, 1342, 1358, 1395, 1402, 1404, 1422, 1465, 1484, 1496, 1502, 1513, 1518, 1581, 1699, 3032, 3033, 3042, 3069, 3083, 3104, 3111, 3115, 3123, 3207, 3225, 3258, 3417
Zero-point energy: 126.8 kcal/mol
Entropy at 298.15 K (vibrations below 60 cm^-1 counted as 60): 447.4 J/(mol K)
Rotational constants (GHz): 2.237, 0.509, 0.475

24
C9H13NS
H -2.81 -2.11 -3.57
H -1.10 1.76 1.93
C -0.66 1.05 2.62
C 0.20 -0.94 -2.62
C 1.68 1.55 1.83
H 1.03 0.89 -0.79
H -0.31 -2.22 -4.36
H -0.57 1.29 -0.23
C -1.96 -1.64 -3.10
C -0.65 -1.68 -3.49
H 1.93 2.02 2.78
N 0.34 -1.61 0.89
S -2.16 -0.71 -1.68
C -0.48 -0.35 -1.59
H 1.03 -0.27 2.78
H 1.26 -0.85 -2.75
C 0.08 0.45 -0.46
C 0.35 -0.34 0.81
H 0.11 -2.03 -0.02
H -1.39 0.26 2.82
H -0.45 1.57 3.56
C 0.64 0.45 2.06
H 1.30 2.32 1.17
H 2.60 1.14 1.40